**Reaction thermochemistry, calculated (gas phase, 298.15 K, machine-learned potential, ±0.6 kcal/mol)**

reaction	reaction enthalpy (kcal/mol)	Gibbs energy of reaction (kcal/mol)	log10 K
NC(=O)C1CCN1 + C → CC1CCN1 + NC=O	10.2	8.0	-5.8
NC(=O)C1CCN1 + O → N + O=C(O)C1CCN1	3.0	3.4	-2.5
NC(=O)C1CCN1 + ClCl → NC(=O)C1(Cl)CCN1 + Cl	-31.6	-30.8	22.6
NC(=O)C1CCN1 + ClCl → NC(=O)C1CC(Cl)N1 + Cl	-33.8	-33.3	24.4
CC(=O)NC1CCOC1 + ClCl → CC(=O)NC1COCC1Cl + Cl	-29.7	-28.9	21.2
CC(=O)NC1CCOC1 + C → CC + O=CNC1CCOC1	8.9	8.7	-6.4
CC(=O)NC1CCOC1 + ClCl → CC(=O)NC1COC(Cl)C1 + Cl	-35.3	-34.4	25.2
CC(=O)NC1CCOC1 + O → CC(=O)O + NC1CCOC1	5.9	4.9	-3.6